Molecules relaxed and distorted, computed positions (bohr). Atoms in the order of the SMILES, hydrogens last

O=C[C@H](/C=C/c1ccncc1)[N+](=O)[O-]

Relaxed:
Positions:
O1 -4.837 -5.733 1.012
C2 -4.871 -3.718 2.053
C3 -4.534 -1.260 0.576
C4 -1.880 -0.331 0.824
C5 -0.325 -0.236 -1.164
C6 2.326 0.569 -1.109
C7 3.674 0.712 -3.365
C8 6.182 1.489 -3.323
N9 7.416 2.118 -1.218
C10 6.115 1.969 0.944
C11 3.611 1.218 1.103
N12 -6.313 0.665 1.671
O13 -7.930 1.535 0.284
O14 -6.011 1.188 3.902
H15 -5.081 -3.506 4.113
H16 -5.090 -1.547 -1.375
H17 -1.288 0.207 2.706
H18 -1.043 -0.789 -3.003
H19 2.783 0.226 -5.138
H20 7.251 1.610 -5.063
H21 7.139 2.475 2.639
H22 2.702 1.139 2.929

0.0536 hartree higher:
Positions:
O1 -4.837 -5.733 1.012
C2 -4.871 -3.718 2.053
C3 -4.534 -1.260 0.576
C4 -1.880 -0.331 0.824
C5 -0.325 -0.236 -1.164
C6 2.326 0.569 -1.109
C7 3.674 0.712 -3.365
C8 6.182 1.489 -3.323
N9 7.416 2.118 -1.218
C10 5.910 1.868 0.606
C11 3.611 1.218 1.103
N12 -6.313 0.665 1.671
O13 -7.930 1.535 0.284
O14 -6.011 1.188 3.902
H15 -5.081 -3.506 4.113
H16 -5.090 -1.547 -1.375
H17 -1.288 0.207 2.706
H18 -1.043 -0.789 -3.003
H19 2.783 0.226 -5.138
H20 7.251 1.610 -5.063
H21 7.139 2.475 2.639
H22 2.702 1.139 2.929

CC(C)CC(=S)c1ccco1

Relaxed:
Positions:
C1 -2.969 1.225 4.256
C2 -1.386 -0.281 2.383
C3 -1.243 -3.046 3.166
C4 -2.512 0.025 -0.282
C5 -0.905 -1.150 -2.307
S6 -1.649 -3.815 -3.684
C7 1.406 0.155 -2.950
C8 3.416 -0.460 -4.463
C9 5.139 1.590 -4.320
C10 4.067 3.312 -2.741
O11 1.810 2.485 -1.886
H12 -4.911 0.534 4.279
H13 -2.212 1.046 6.163
H14 -3.009 3.226 3.764
H15 0.524 0.502 2.366
H16 -3.126 -3.890 3.185
H17 -0.076 -4.152 1.880
H18 -0.447 -3.215 5.059
H19 -4.372 -0.858 -0.336
H20 -2.725 2.040 -0.677
H21 3.591 -2.185 -5.520
H22 6.933 1.769 -5.256
H23 4.653 5.138 -2.077

0.0648 hartree higher:
Positions:
C1 -2.969 1.225 4.256
C2 -1.386 -0.281 2.383
C3 -1.243 -3.046 3.166
C4 -2.512 0.025 -0.282
C5 -0.905 -1.150 -2.307
S6 -1.649 -3.815 -3.684
C7 1.406 0.155 -2.950
C8 3.416 -0.460 -4.463
C9 4.781 1.554 -4.131
C10 4.067 3.312 -2.741
O11 1.810 2.485 -1.886
H12 -4.911 0.534 4.279
H13 -2.212 1.046 6.163
H14 -3.009 3.226 3.764
H15 0.524 0.502 2.366
H16 -3.126 -3.890 3.185
H17 -0.076 -4.152 1.880
H18 -0.447 -3.215 5.059
H19 -4.372 -0.858 -0.336
H20 -2.725 2.040 -0.677
H21 3.591 -2.185 -5.520
H22 6.933 1.769 -5.256
H23 4.653 5.138 -2.077

CN(C)C[SiH2]C=O

Relaxed:
Positions:
C1 3.183 1.529 -2.798
N2 1.082 1.516 -1.028
C3 -1.261 0.997 -2.361
C4 1.537 -0.344 0.956
Si5 -0.900 -0.346 3.527
C6 -3.612 -2.611 2.745
O7 -3.512 -4.072 0.972
H8 4.921 1.998 -1.803
H9 2.853 2.953 -4.246
H10 3.433 -0.314 -3.729
H11 -1.510 2.382 -3.859
H12 -1.301 -0.908 -3.192
H13 -2.865 1.164 -1.078
H14 3.351 0.088 1.844
H15 1.694 -2.281 0.194
H16 0.211 -1.310 5.905
H17 -1.980 2.186 3.991
H18 -5.323 -2.629 3.962

0.2326 hartree higher:
Positions:
C1 2.853 1.707 -2.592
N2 1.186 1.476 -1.251
C3 -1.342 1.160 -2.580
C4 1.308 -0.496 0.859
Si5 -0.933 -0.590 3.581
C6 -3.604 -2.911 2.623
O7 -3.186 -4.217 0.449
H8 4.742 1.882 -1.896
H9 2.934 3.116 -4.174
H10 3.660 -0.426 -3.462
H11 -1.087 2.616 -4.070
H12 -1.454 -0.993 -3.464
H13 -2.826 1.279 -1.176
H14 3.566 0.114 1.820
H15 1.596 -2.540 -0.124
H16 0.411 -1.275 5.801
H17 -2.083 2.238 4.030
H18 -5.229 -2.673 4.349

S[C@H]1C=CCC[C@H]1c1ccccc1

0.2197 hartree higher:
Positions:
S1 -3.530 3.477 0.239
C2 -2.193 0.900 2.382
C3 -4.226 -0.393 3.726
C4 -4.983 -2.674 2.742
C5 -3.751 -4.327 0.601
C6 -2.043 -2.508 -0.984
C7 -0.284 -1.066 0.666
C8 1.656 0.325 -0.609
C9 3.886 1.313 0.745
C10 6.155 2.623 -0.212
C11 5.672 2.995 -2.899
C12 3.625 2.066 -4.288
C13 1.464 0.852 -3.214
H14 -0.985 4.606 -0.235
H15 -1.082 1.736 3.890
H16 -5.066 0.847 5.018
H17 -6.161 -3.632 3.896
H18 -2.482 -5.691 1.666
H19 -5.202 -5.092 -0.711
H20 -3.507 -1.338 -2.085
H21 -0.668 -3.911 -2.206
H22 0.333 -2.159 2.225
H23 4.135 0.751 2.881
H24 7.509 2.976 0.789
H25 7.477 3.756 -3.857
H26 3.833 2.519 -6.365
H27 0.220 0.400 -4.037

Relaxed:
Positions:
S1 -3.324 3.482 0.349
C2 -1.978 0.936 2.269
C3 -4.162 -0.380 3.505
C4 -4.931 -2.687 2.831
C5 -3.744 -4.192 0.743
C6 -2.008 -2.578 -0.895
C7 -0.331 -0.937 0.773
C8 1.808 0.380 -0.571
C9 3.912 1.154 0.821
C10 5.892 2.448 -0.320
C11 5.798 2.988 -2.892
C12 3.719 2.220 -4.300
C13 1.737 0.930 -3.146
H14 -1.148 4.688 -0.115
H15 -0.829 1.849 3.715
H16 -5.129 0.633 4.995
H17 -6.492 -3.543 3.843
H18 -2.682 -5.766 1.565
H19 -5.225 -5.049 -0.410
H20 -3.149 -1.365 -2.113
H21 -0.853 -3.773 -2.114
H22 0.517 -2.168 2.210
H23 4.002 0.726 2.820
H24 7.505 3.026 0.791
H25 7.335 3.988 -3.789
H26 3.631 2.629 -6.300
H27 0.125 0.362 -4.263

COC(=O)/C=C/C=C\C=C\C#N

0.0166 hartree higher:
Positions:
C1 -8.848 -1.171 -1.448
O2 -6.303 -1.049 -2.545
C3 -4.418 -0.605 -0.896
O4 -4.801 -0.183 1.253
C5 -2.068 -0.711 -2.188
C6 0.123 -0.208 -0.889
C7 2.603 -0.241 -2.026
C8 4.793 0.253 -0.817
C9 5.010 0.953 1.810
C10 7.452 1.355 2.927
C11 7.693 1.929 5.469
N12 7.877 2.486 7.571
H13 -9.258 0.709 -0.627
H14 -10.083 -1.687 -2.967
H15 -8.948 -2.574 0.085
H16 -2.008 -1.096 -4.168
H17 -0.118 0.224 1.111
H18 2.610 -0.657 -4.041
H19 6.475 0.194 -1.945
H20 3.368 0.977 2.933
H21 9.098 1.272 1.693

Relaxed:
Positions:
C1 -8.832 -1.170 -1.454
O2 -6.357 -1.190 -2.551
C3 -4.490 -0.637 -0.925
O4 -4.830 -0.157 1.278
C5 -2.011 -0.699 -2.203
C6 0.106 -0.192 -0.902
C7 2.582 -0.220 -2.050
C8 4.787 0.263 -0.850
C9 5.053 0.891 1.792
C10 7.325 1.341 2.846
C11 7.601 1.958 5.453
N12 7.868 2.461 7.568
H13 -9.258 0.690 -0.694
H14 -10.113 -1.645 -2.980
H15 -8.950 -2.556 0.056
H16 -1.982 -1.158 -4.193
H17 -0.096 0.250 1.085
H18 2.653 -0.669 -4.045
H19 6.518 0.179 -1.937
H20 3.385 1.007 2.968
H21 9.041 1.245 1.738

Clc1ccc(COCOCc2ccncc2)cc1

0.1200 hartree higher:
Positions:
Cl1 4.555 -1.021 -6.375
C2 2.195 -1.919 -4.237
C3 -0.246 -1.698 -5.129
C4 -2.300 -2.292 -3.343
C5 -1.559 -3.227 -0.929
C6 -3.628 -3.881 0.856
O7 -5.476 -1.655 1.449
C8 -4.598 -0.508 3.495
O9 -2.230 0.711 3.663
C10 -2.029 2.530 1.885
C11 0.865 2.938 1.215
C12 1.635 3.960 -1.076
C13 4.140 4.207 -1.514
N14 5.920 3.569 0.043
C15 5.273 2.718 2.347
C16 2.419 2.496 2.973
C17 0.794 -3.370 -0.221
C18 2.878 -2.733 -1.831
H19 -0.672 -1.078 -6.934
H20 -4.137 -2.256 -3.907
H21 -2.979 -4.521 2.589
H22 -4.815 -5.409 0.129
H23 -6.123 1.010 3.806
H24 -4.681 -1.740 5.318
H25 -2.795 4.375 2.424
H26 -2.935 1.854 -0.209
H27 0.227 4.404 -2.625
H28 5.017 4.889 -3.389
H29 6.732 2.365 3.718
H30 2.144 1.512 4.945
H31 1.409 -3.944 1.767
H32 4.936 -2.555 -1.308

Relaxed:
Positions:
Cl1 4.586 -0.985 -6.334
C2 2.227 -1.853 -4.240
C3 -0.283 -1.689 -4.998
C4 -2.170 -2.361 -3.304
C5 -1.575 -3.177 -0.867
C6 -3.671 -3.845 0.935
O7 -5.312 -1.757 1.416
C8 -4.682 -0.402 3.594
O9 -2.246 0.614 3.534
C10 -1.960 2.547 1.696
C11 0.800 2.952 1.196
C12 1.611 3.918 -1.106
C13 4.183 4.218 -1.533
N14 5.961 3.633 0.158
C15 5.158 2.728 2.374
C16 2.633 2.357 2.983
C17 0.950 -3.322 -0.159
C18 2.870 -2.671 -1.835
H19 -0.736 -1.051 -6.881
H20 -4.131 -2.233 -3.872
H21 -2.888 -4.554 2.710
H22 -4.866 -5.309 0.117
H23 -6.115 1.075 3.749
H24 -4.712 -1.627 5.253
H25 -2.833 4.290 2.393
H26 -2.900 2.006 -0.060
H27 0.272 4.380 -2.583
H28 4.851 4.931 -3.330
H29 6.617 2.265 3.732
H30 2.103 1.576 4.792
H31 1.436 -3.904 1.740
H32 4.830 -2.746 -1.275